Proton affinities (calculated, isolated molecules, 298.15 K, machine-learned potential, ±2 kJ/mol)

**COC(=O)CNc1cccc(C(C)=O)c1**

ion formed: atom; proton affinity (kJ/mol)
- COC(=O)C[NH2+]c1cccc(C(C)=O)c1: N; 909
- COC(=O)CNc1cccc(C(C)=[OH+])c1: O; 881
- COC(=[OH+])CNc1cccc(C(C)=O)c1: O; 865

**COc1cc(B(O)O)c(S(C)(=O)=O)cc1C(C)(C)C**

- COc1cc(B(O)O)c(S(C)(=O)=[OH+])cc1C(C)(C)C: O; 841
- C[OH+]c1cc(B(O)O)c(S(C)(=O)=O)cc1C(C)(C)C: O; 778
- COc1cc(B(O)[OH2+])c(S(C)(=O)=O)cc1C(C)(C)C: O; 775

**CC(C)C1CN(C)CCO1**

- CC(C)C1C[NH+](C)CCO1: N; 953
- CC(C)C1CN(C)CC[OH+]1: O; 844

**N#CCc1nccc(Br)n1**

- N#CCc1nc(Br)cc[nH+]1: N; 876
- N#CCc1nccc(Br)[nH+]1: N; 866
- [NH+]#CCc1nccc(Br)n1: N; 796

**CP(C)COC(=S)CCl**

- C[PH+](C)COC(=S)CCl: P; 928
- CP(C)COC(=[SH+])CCl: S; 846
- CP(C)C[OH+]C(=S)CCl: O; 758

**CC(=S)Br**

- CC(=[SH+])Br: S; 795

**CS(=O)(=O)c1cccc(S(=O)(=O)NCF)c1**

- CS(=O)(=[OH+])c1cccc(S(=O)(=O)NCF)c1: O; 817
- CS(=O)(=O)c1cccc(S(=O)(=[OH+])NCF)c1: O; 784

**CC(=O)Nc1cnccc1Br**

- CC(=O)Nc1c[nH+]ccc1Br: N; 944
- CC(=[OH+])Nc1cnccc1Br: O; 865

**N#CCC=CCC(=O)OO**

- N#CCC=CCC(=[OH+])OO: O; 826
- [NH+]#CCC=CCC(=O)OO: N; 786
- N#CCC=CCC(=O)[OH+]O: O; 754